## Isomers (computed, isolated molecules, 298.15 K)

### C21H24O3 (±4 kJ/mol)

isomer: ΔH relative to the lowest isomer listed (kJ/mol)
CC(=O)[C@@](C)(c1cccc2ccc(C(=O)O)cc12)[C@H]1CCC[C@@H]1C: 0
CC(=O)c1ccc2cc(C(=O)[C@@H]3CCOC3)c(C(C)(C)C)cc2c1: 103
CCO[C@@H]1CC[C@H]2CC[C@@H](C(=O)c3cccc4ccccc34)O[C@H]21: 125

### C11H10FNO3 (±3 kJ/mol)

C=C[C@@H](O/C=C/[N+](=O)[O-])c1ccc(F)cc1: 0
C=C[C@@H](O/C=C\F)c1ccc([N+](=O)[O-])cc1: 25

### C4H8NO7P (±1 kJ/mol)

O=[N+]([O-])[C@@H]1CO[C@H](OP(=O)(O)O)C1: 0
O=[N+]([O-])[C@@H]1CO[C@@H](OP(=O)(O)O)C1: 2

### C9H9ClN2O4 (±3 kJ/mol)

O=[N+]([O-])CC[C@@H](Cl)c1ccc([N+](=O)[O-])cc1: 0
O=[N+]([O-])c1ccc(CC[C@@H](Cl)[N+](=O)[O-])cc1: 14